## Computed reaction enthalpies from bond strengths (isolated molecules, 298.15 K, bond dissociation enthalpies in kJ/mol, ±3 kJ/mol)

NC1CCCCC1Cc1ccccc1 + chlorine, ClCl → NC1CCCCC1Cc1ccccc1Cl + hydrogen chloride, Cl: ΔH -124.4 kJ/mol
  broken: C-H in NC1CCCCC1Cc1ccccc1 471.1, Cl-Cl in chlorine, ClCl 242.0
  formed: C-Cl in NC1CCCCC1Cc1ccccc1Cl 406.4, H-Cl in hydrogen chloride, Cl 431.1